Calculated geometry (gas phase, Å, at the energy minimum)

51
C15H28N4O2SSi
H -0.0693 -0.0909 -4.5110
H 0.1930 3.1336 -3.0732
H -1.7149 -2.2060 0.8752
H -0.8072 -4.3226 -0.6402
H -1.5022 0.8971 -4.2367
C -1.6337 1.6648 0.3091
C -0.4538 2.1813 1.1134
C -0.2632 -3.5282 -0.1258
H -1.6624 2.3073 2.8845
C 0.8591 2.3905 -2.6308
H 1.8982 -3.4578 0.0564
N -1.7917 0.2318 0.1266
N 0.6592 4.2818 0.3355
N -1.1769 5.7249 1.0573
H -1.4251 -0.7388 -3.5876
H 1.6384 2.1737 -3.3646
H 0.5753 -4.8072 2.4173
C -0.8386 0.1609 -3.7789
C -0.0449 -2.4352 -1.1566
H -1.7005 -3.8660 1.4556
C 0.9846 -3.8991 1.9693
H 1.7611 0.9855 2.2985
H -2.4610 1.2523 -1.6323
H -1.0104 -2.0637 -1.5236
C -0.3621 3.6795 0.9097
O 0.6948 -1.3789 -0.5720
C -1.0656 -3.0508 1.1018
C -0.7088 1.8757 2.5893
H 1.9542 -3.7139 2.4299
H -0.4178 -2.7098 3.1725
H 0.4792 -1.8017 1.9441
H 1.6341 -0.9712 -2.3709
C 1.1736 -0.4329 -1.5297
H -2.5528 2.1772 0.5686
H 1.9760 0.1129 -1.0338
H 0.5133 -2.8355 -2.0135
H 2.0989 2.6300 1.6891
Si -0.0759 0.8335 -2.2050
H 0.0663 2.2936 3.2293
C -0.0082 -2.7536 2.1635
S 0.2963 5.8586 0.3171
H -0.8954 -0.2085 0.3357
H 1.3218 2.8303 -1.7486
C 1.0769 -4.0603 0.4440
N -1.3987 4.4789 1.3239
H 1.2594 -5.0936 0.1534
H 2.6668 1.2122 0.7943
C 1.8594 1.6044 1.4061
H -0.7498 0.7959 2.7270
C -1.5412 1.1142 -1.0673
O 0.6923 1.5439 0.6041

Structure: CO[C@@](C)(c1nnsn1)[C@@H]1N[C@@H]1[Si](C)(C)COCC1CCCC1

51
C15H28N4O2SSi
C -1.2193 2.2540 -4.1611
N -3.6811 1.1464 -2.0602
H 1.5856 1.5596 3.1506
H -1.5893 -5.5461 1.3952
O 1.3318 -0.6900 0.9454
H 0.5600 -2.8785 3.0042
H 0.2174 0.4624 -1.0491
C -0.8234 -4.8471 1.7260
N -0.7308 1.4605 0.6313
C -1.3856 -3.7097 2.5827
H -1.4416 3.3212 -4.1219
Si 2.1643 1.8624 0.7717
H 3.2854 3.9265 -0.0040
C -2.3668 0.8075 -1.8727
H 3.2940 1.9671 2.9741
H 1.4952 -2.1349 -0.5113
H 3.3173 2.6856 -1.2560
C -0.2814 1.3753 -0.7490
H 3.3821 -0.3341 0.8845
H -0.5674 2.0571 -5.0067
C -0.1141 -4.1451 0.5469
H 0.1867 3.3305 0.1266
H -0.7835 -2.0878 0.4009
N -2.1003 -0.4852 -1.7830
H -0.0991 -5.4147 2.3115
O -0.5167 1.8218 -3.0113
S -3.5117 -1.2483 -1.9301
H -0.3865 0.6369 1.1157
H 2.0662 3.2267 2.8337
H -2.1547 1.7045 -4.2970
C -0.0136 -2.6522 0.9351
H 0.8778 -4.5696 0.3811
H -1.5619 -4.0022 3.6166
H 2.1355 -2.5877 1.0816
H -0.6682 -1.6352 2.7671
C 2.2915 2.1847 2.6028
H 4.4366 2.5991 0.1082
H -2.6813 3.4566 -2.1374
C 1.3226 -2.0547 0.5694
H 2.5374 -0.1458 -0.6515
C 2.4492 0.0272 0.4302
H -2.3351 -3.3613 2.1695
C 0.4405 2.2765 0.1848
C -1.8363 3.2253 -1.4959
H -0.6666 -4.2640 -0.3843
N -4.4473 0.1023 -2.1119
C -0.3342 -2.6151 2.4305
C 3.4180 2.8587 -0.1840
C -1.2635 1.8523 -1.7981
H -1.0574 3.9718 -1.6398
H -2.1764 3.2491 -0.4617

Structure: CO[C@@](C)(c1nnsn1)[C@@H]1N[C@H]1[Si](C)(C)COCC1CCCC1